**Isomers, calculated (gas phase, 298.15 K)**

C15H16N4O3S2 (±0.04 eV)

| isomer | relative enthalpy (eV) |
| --- | --- |
| C[C@H](CO)N(Cc1nscc1N)c1ccc2nscc2c1C(=O)O | 0.000 |
| O=C(Nc1ccccc1Oc1nnc[nH]1)[C@H]1SCS[C@H]2OCC[C@@H]21 | 0.772 |
| CC(=O)N(C(C)=O)[C@H]1CC[C@@H](Oc2c(S)ccc3nncnc23)S1 | 0.815 |

C4H9NO2Si (±0.016 eV)

| isomer | relative enthalpy (eV) |
| --- | --- |
| CC(=O)NC(=O)C[SiH3] | 0.000 |
| O=C(O)N([SiH3])C1CC1 | 0.456 |
| NC(=O)[C@H](C=O)C[SiH3] | 0.644 |
| CC(=O)OCC(=N)[SiH3] | 1.252 |
| CCC(=O)O/N=C\[SiH3] | 2.437 |

C11H10N4S2 (±0.012 eV)

| isomer | relative enthalpy (eV) |
| --- | --- |
| S[C@H]1Nc2scnc2[C@@H]1/N=C/c1ccccn1 | 0.000 |
| S[C@H]1Nc2scnc2[C@H]1/N=C/c1ccccn1 | 0.035 |
| S[C@H]1Nc2scnc2[C@H]1/N=C\c1ccccn1 | 0.219 |
| S[C@H]1Nc2scnc2[C@@H]1/N=C\c1ccccn1 | 0.246 |

C7H15NO2 (±0.009 eV)

| isomer | relative enthalpy (eV) |
| --- | --- |
| CCO[C@]1(OC)C[C@]1(C)N | 0.000 |
| CCO[C@]1(OC)C[C@@]1(C)N | 0.003 |

C13H17NO (±0.011 eV)

| isomer | relative enthalpy (eV) |
| --- | --- |
| CN(C)C/C=C/C(=O)Cc1ccccc1 | 0.000 |
| CN(C)C/C=C\C(=O)Cc1ccccc1 | 0.097 |

C12H19N3O2S2 (±0.013 eV)

| isomer | relative enthalpy (eV) |
| --- | --- |
| CO[C@H]1C[C@H]2CSCN(CO)[C@]21SCn1cccn1 | 0.000 |
| CO[C@H]1C[C@@H]2CSCN(CO)[C@@]21SCn1cccn1 | 0.132 |
| CO[C@H]1C[C@H]2CSCN(CO)[C@@]21SCn1cccn1 | 0.282 |
| CO[C@H]1C[C@@H]2CSCN(CO)[C@]21SCn1cccn1 | 0.345 |

C9H9NOS (±0.01 eV)

| isomer | relative enthalpy (eV) |
| --- | --- |
| C(=C\c1cccs1)/C=N/[C@H]1CO1 | 0.000 |
| C(=C/c1cccs1)/C=N/[C@H]1CO1 | 0.155 |
| C(/C=C/c1cccs1)=N/[C@H]1CO1 | 0.165 |
| C(=C/c1cccs1)/C=N\[C@H]1CO1 | 0.331 |

C14H15N5O3 (±0.014 eV)

| isomer | relative enthalpy (eV) |
| --- | --- |
| C[C@H](c1cccc2onnc12)[C@H](CCO)Oc1cncnn1 | 0.000 |
| C[C@H](c1cccc2onnc12)[C@@H](CCO)Oc1cncnn1 | 0.080 |